Distorted molecules: computed forces (eV/Å, ±0.009) and positions (Å); atoms in the order of the SMILES, hydrogens last

C[C@H]1C=C1S(C)(=O)=O:

Energy above the relaxed shape: 0.877 eV

atom Fx Fy Fz x y z
C1 0.921 -0.956 -5.020 -1.843 1.173 -0.947
C2 -1.652 0.710 1.697 -1.300 -0.215 -0.675
C3 0.184 -0.315 -0.564 -0.349 -0.930 -1.561
C4 1.125 -0.584 1.226 0.153 -0.397 -0.495
S5 1.595 5.179 -6.050 1.618 -0.072 0.441
C6 -2.068 0.270 3.004 1.380 -0.579 1.983
O7 -0.907 -0.110 1.229 2.697 -0.771 -0.230
O8 -0.518 -3.525 0.818 1.722 1.433 0.397
H9 -1.075 -0.653 1.243 -1.085 1.714 -1.636
H10 0.693 0.116 0.901 -2.766 1.101 -1.594
H11 -0.454 1.289 2.231 -2.015 1.750 -0.122
H12 0.613 0.100 -0.728 -1.984 -0.782 0.008
H13 0.041 0.067 0.036 -0.224 -1.483 -2.474
H14 1.433 -0.493 -0.466 0.419 -0.120 2.393
H15 -0.116 -1.328 0.128 1.304 -1.629 1.977
H16 0.184 0.234 0.313 2.256 -0.278 2.534

C=CCO/C=C\COC:

Energy above the relaxed shape: 3.539 eV

atom Fx Fy Fz x y z
C1 -2.342 -1.230 -8.264 -1.168 -0.098 -2.055
C2 -1.660 0.563 -1.344 -0.032 -0.457 -2.674
C3 1.290 -3.557 -3.652 1.236 -0.396 -2.016
O4 -0.009 2.798 9.020 1.102 -0.065 -0.793
C5 -0.308 -3.825 0.395 0.727 -0.928 0.209
C6 3.146 5.321 -7.849 0.597 -0.853 1.620
C7 -2.649 1.399 -4.683 0.835 0.426 2.317
O8 0.536 0.987 0.413 -0.393 0.849 2.873
C9 -4.014 3.358 1.977 -1.247 1.269 1.867
H10 2.608 -0.496 2.531 -2.145 0.002 -2.843
H11 -0.299 1.363 4.363 -1.329 0.248 -1.152
H12 -0.771 0.061 0.539 0.075 -0.697 -3.745
H13 0.743 0.782 -0.726 1.885 0.298 -2.481
H14 0.222 0.091 -0.001 1.710 -1.392 -2.131
H15 -0.054 2.109 0.901 0.603 -2.012 -0.246
H16 -2.398 -4.709 2.703 0.136 -1.597 2.018
H17 2.973 -0.003 3.780 1.513 0.188 2.993
H18 -0.307 -1.359 1.574 1.203 1.220 1.537
H19 1.360 -0.237 0.122 -1.007 2.098 1.191
H20 -0.587 -1.074 -0.607 -1.626 0.479 1.284
H21 2.523 -2.343 -1.190 -2.230 1.903 2.416

C#CC/C(O)=C/SC:

Energy above the relaxed shape: 0.329 eV

atom Fx Fy Fz x y z
C1 -6.542 -0.038 -0.830 -2.795 -1.899 0.192
C2 7.017 -0.251 1.289 -1.647 -1.905 0.309
C3 -1.219 0.845 -1.569 -0.164 -1.942 0.565
C4 0.752 1.190 1.072 0.488 -0.793 -0.163
O5 -0.382 -0.692 -0.481 0.377 -0.844 -1.489
C6 -0.886 -1.365 -2.287 1.130 0.227 0.491
S7 0.293 0.653 -0.167 1.910 1.460 -0.436
C8 -0.538 -0.660 -0.375 0.742 2.831 -0.231
H9 0.637 0.079 0.095 -3.863 -1.927 0.047
H10 0.131 -0.327 0.058 0.231 -2.864 0.163
H11 -0.053 -0.149 0.721 0.073 -1.836 1.599
H12 0.149 0.241 0.238 0.819 -0.085 -1.890
H13 0.111 -0.023 1.949 1.198 0.228 1.520
H14 -0.077 -0.104 0.018 -0.230 2.540 -0.620
H15 0.495 0.553 -0.431 1.071 3.667 -0.803
H16 0.112 0.050 0.700 0.628 3.129 0.788